Heats of reaction, computed (gas phase, 298.15 K, from a machine-learned potential, ±2 kJ/mol):

reaction: heat of reaction (kJ/mol)
- C=C(O)CC#N + water, O → CC(O)(O)CC#N: -76
- C=C(O)CC#N + chlorine, ClCl → C=C(O)C(Cl)C#N + hydrogen chloride, Cl: -88
- C=C(O)CC#N + water, O → N#CCC(O)CO: -27
- C=C(O)CC#N + hydrogen chloride, Cl → CC(O)(Cl)CC#N: -68
- CP(C)C1C(=O)NC1S + chlorine, ClCl → CP(C)C1C(=O)NC1(S)Cl + hydrogen chloride, Cl: -119
- CP(C)C1C(=O)NC1S + chlorine, ClCl → CP(C)C1(Cl)C(=O)NC1S + hydrogen chloride, Cl: -117